# Calculated proton affinities (isolated molecules, 298.15 K, from a machine-learned potential, ±0.5 kcal/mol)

## COC1COC(F)C1

| ion formed | atom | proton affinity (kcal/mol) |
| --- | --- | --- |
| C[OH+]C1COC(F)C1 | O | 196.7 |
| COC1C[OH+]C(F)C1 | O | 188.3 |

## OB(O)C1CNC2COCCC2C1

| ion formed | atom | proton affinity (kcal/mol) |
| --- | --- | --- |
| OB(O)C1C[NH2+]C2COCCC2C1 | N | 229.8 |
| OB(O)C1CNC2C[OH+]CCC2C1 | O | 195.1 |

## CC(C)CC(C)(C)C#N

| ion formed | atom | proton affinity (kcal/mol) |
| --- | --- | --- |
| CC(C)CC(C)(C)C#[NH+] | N | 196.8 |

## C=CCC(=NO)OC

| ion formed | atom | proton affinity (kcal/mol) |
| --- | --- | --- |
| C=CCC(=[NH+]O)OC | N | 215.2 |
| C=CCC(=N[OH2+])OC | O | 189.7 |
| C=CCC(=NO)[OH+]C | O | 186.1 |

## COc1ccc(CC(O)(O)C(=O)O)cc1

| ion formed | atom | proton affinity (kcal/mol) |
| --- | --- | --- |
| COc1ccc(CC(O)(O)C(O)=[OH+])cc1 | O | 200.4 |
| COc1ccc(CC(O)([OH2+])C(=O)O)cc1 | O | 196.0 |
| C[OH+]c1ccc(CC(O)(O)C(=O)O)cc1 | O | 188.8 |
| COc1ccc(CC(O)(O)C(=O)[OH2+])cc1 | O | 180.8 |

## CC(=O)OCNC(=O)OCc1ccccc1

| ion formed | atom | proton affinity (kcal/mol) |
| --- | --- | --- |
| CC(=O)OCNC(=[OH+])OCc1ccccc1 | O | 210.9 |
| CC(=O)OCNC(=O)[OH+]Cc1ccccc1 | O | 185.4 |

## CC(=O)Oc1ccc(-c2ccccc2)nc1

| ion formed | atom | proton affinity (kcal/mol) |
| --- | --- | --- |
| CC(=O)Oc1ccc(-c2ccccc2)[nH+]c1 | N | 229.0 |
| CC(=[OH+])Oc1ccc(-c2ccccc2)nc1 | O | 197.1 |

## CCCOCC(F)(F)F

| ion formed | atom | proton affinity (kcal/mol) |
| --- | --- | --- |
| CCC[OH+]CC(F)(F)F | O | 185.1 |